## Conformers (calculated, isolated molecules, atoms numbered as in the SMILES, hydrogens last, ±0.1 kcal/mol)

### CP(C)[C@@H]1C[C@H]1/C=C\B(O)O

conformer: shape | ΔE (kcal/mol)
1: C1-P2-C4-C5 -103°; C5-C6-C7-C8 -153°; C7-C8-B9-O10 177°; C8-B9-O10-H24 -1°; C8-B9-O11-H25 180° | 0.00
2: C1-P2-C4-C5 -100°; C5-C6-C7-C8 -153°; C7-C8-B9-O10 174°; C8-B9-O10-H24 -1°; C8-B9-O11-H25 180° | 0.01

### C=C(/C=C/O)C(=O)O

1: C1-C2-C3-C4 -179°; C3-C4-O5-H13 0°; C1-C2-C6-O7 178°; C2-C6-O8-H14 180° | 0.00
2: C1-C2-C3-C4 33°; C3-C4-O5-H13 2°; C1-C2-C6-O7 172°; C2-C6-O8-H14 179° | 0.76
3: C1-C2-C3-C4 177°; C3-C4-O5-H13 1°; C1-C2-C6-O7 -13°; C2-C6-O8-H14 -179° | 1.70
4: C1-C2-C3-C4 -34°; C3-C4-O5-H13 173°; C1-C2-C6-O7 -174°; C2-C6-O8-H14 -179° | 2.27
5: C1-C2-C3-C4 -38°; C3-C4-O5-H13 172°; C1-C2-C6-O7 4°; C2-C6-O8-H14 179° | 2.63

### C=C(/C=C\O)C(=O)O

1: C1-C2-C3-C4 -179°; C3-C4-O5-H13 -1°; C1-C2-C6-O7 -180°; C2-C6-O8-H14 -180°; hydrogen bond O5-H···O7 1.68 Å | 0.00
2: C1-C2-C3-C4 38°; C3-C4-O5-H13 6°; C1-C2-C6-O7 173°; C2-C6-O8-H14 179° | 4.54
3: C1-C2-C3-C4 -167°; C3-C4-O5-H13 3°; C1-C2-C6-O7 149°; C2-C6-O8-H14 -8°; hydrogen bond O5-H···O7 1.68 Å | 4.69
4: C1-C2-C3-C4 -41°; C3-C4-O5-H13 -5°; C1-C2-C6-O7 3°; C2-C6-O8-H14 179° | 4.82
5: C1-C2-C3-C4 0°; C3-C4-O5-H13 180°; C1-C2-C6-O7 -1°; C2-C6-O8-H14 -180° | 5.50

### C#CCC[C@@H](C=O)c1ccc(Cl)cc1

1: C2-C3-C4-C5 -58°; C3-C4-C5-C6 178°; C4-C5-C6-O7 5°; C4-C5-C8-C9 109° | 0.00
2: C2-C3-C4-C5 59°; C3-C4-C5-C6 67°; C4-C5-C6-O7 10°; C4-C5-C8-C9 -68° | 0.52
3: C2-C3-C4-C5 -60°; C3-C4-C5-C6 171°; C4-C5-C6-O7 119°; C4-C5-C8-C9 110° | 1.42
4: C2-C3-C4-C5 -179°; C3-C4-C5-C6 177°; C4-C5-C6-O7 6°; C4-C5-C8-C9 116° | 1.53
5: C2-C3-C4-C5 178°; C3-C4-C5-C6 69°; C4-C5-C6-O7 11°; C4-C5-C8-C9 114° | 1.77

### FC(F)(F)Cc1[nH]nnc1NCCCc1ccoc1

1: F1-C2-C5-C6 60°; C2-C5-C6-N7 67°; N9-C10-N11-C12 -112°; C10-N11-C12-C13 -164°; N11-C12-C13-C14 170° | 0.00
2: F1-C2-C5-C6 -179°; C2-C5-C6-N7 86°; N9-C10-N11-C12 21°; C10-N11-C12-C13 91°; N11-C12-C13-C14 -65° | 0.02
3: F1-C2-C5-C6 -59°; C2-C5-C6-N7 -97°; N9-C10-N11-C12 2°; C10-N11-C12-C13 -77°; N11-C12-C13-C14 -59° | 0.20
4: F1-C2-C5-C6 63°; C2-C5-C6-N7 -60°; N9-C10-N11-C12 25°; C10-N11-C12-C13 177°; N11-C12-C13-C14 -80° | 0.36
5: F1-C2-C5-C6 60°; C2-C5-C6-N7 68°; N9-C10-N11-C12 -98°; C10-N11-C12-C13 -177°; N11-C12-C13-C14 179° | 1.20

### C=C[C@@H](O/C=C\CC)c1ccc([N+](=O)[O-])cc1

1: C1-C2-C3-O4 -130°; C2-C3-O4-C5 -166°; C3-O4-C5-C6 -148°; C5-C6-C7-C8 120°; C2-C3-C9-C10 93° | 0.00
2: C1-C2-C3-O4 0°; C2-C3-O4-C5 -170°; C3-O4-C5-C6 -147°; C5-C6-C7-C8 119°; C2-C3-C9-C10 104° | 0.04
3: C1-C2-C3-O4 124°; C2-C3-O4-C5 -170°; C3-O4-C5-C6 -150°; C5-C6-C7-C8 120°; C2-C3-C9-C10 -86° | 0.27
4: C1-C2-C3-O4 124°; C2-C3-O4-C5 -169°; C3-O4-C5-C6 -162°; C5-C6-C7-C8 118°; C2-C3-C9-C10 -95° | 0.32
5: C1-C2-C3-O4 123°; C2-C3-O4-C5 -68°; C3-O4-C5-C6 -162°; C5-C6-C7-C8 -109°; C2-C3-C9-C10 -111° | 0.42